# Enthalpies of isomers, computed (isolated molecules, 298.15 K)

## C9H10O2 (±0.2 kcal/mol)

| isomer | ΔH relative to the lowest isomer listed (kcal/mol) |
| --- | --- |
| C=CO[C@@H](C#CC)/C=C/C=O | 0.0 |
| C=CO[C@@H](C#CC)/C=C\C=O | 2.9 |

## C8H8O2 (±0.5 kcal/mol)

| isomer | ΔH relative to the lowest isomer listed (kcal/mol) |
| --- | --- |
| C#Cc1ccc(CCO)o1 | 75.2 |
| O=Cc1ccc(C2CC2)o1 | 56.4 |
| COc1ccc(C=O)cc1 | 32.2 |
| O=Cc1ccc(CO)cc1 | 27.3 |
| C=Cc1ccc([C@@H]2CO2)o1 | 73.5 |
| Cc1ccc(C(=O)O)cc1 | 0.0 |
| C#Cc1ccc(COC)o1 | 87.9 |
| C#CCc1ccc(CO)o1 | 78.2 |

## C12H11F3OS (±0.7 kcal/mol)

| isomer | ΔH relative to the lowest isomer listed (kcal/mol) |
| --- | --- |
| O=C1[C@H](S)CC[C@@H]1c1ccc(C(F)(F)F)cc1 | 0.0 |
| C=C(C(C)=O)[C@@H](F)Sc1ccccc1C(F)F | 27.4 |